Electron affinities of radicals (calculated, gas phase, 298.15 K, from a machine-learned potential, ±2 kJ/mol)

| radical | anion | electron affinity (kJ/mol) |
| --- | --- | --- |
| [O]N1CCOC(O)C1 | [O-]N1CCOC(O)C1 | 98 |
| C=CC[CH]C(=O)Oc1ccccc1 | C=CC[CH-]C(=O)Oc1ccccc1 | 208 |
| [CH2]C(=O)Oc1cccc(-c2ccc(OC)cc2)c1 | [CH2-]C(=O)Oc1cccc(-c2ccc(OC)cc2)c1 | 215 |
| [O]Cc1cocc1-c1ccccc1 | [O-]Cc1cocc1-c1ccccc1 | 227 |
| [O]Cc1cccc(C(=O)NCc2ccccc2)c1 | O=C(NCc1ccccc1)c1cccc(C[O-])c1 | 240 |
| [O]C1CN(O)CCO1 | [O-]C1CN(O)CCO1 | 250 |
| O=C([N]Cc1ccccc1)c1cccc(CO)c1 | O=C([N-]Cc1ccccc1)c1cccc(CO)c1 | 309 |